## Bonds broken and formed (computed, gas phase, 298.15 K, bond dissociation enthalpies in kJ/mol, machine-learned potential, ±2 kJ/mol)

O=CCC(=O)OCF + Br (hydrogen bromide) -> O=CCC(=O)Br + OCF: ΔH 39.1 kJ/mol
  broken: C-O in O=CCC(=O)OCF 395.4, Br-H in Br (hydrogen bromide) 364.7
  formed: C-Br in O=CCC(=O)Br 285.2, O-H in OCF 435.8

O=CCC(=O)OCO + Cl (hydrogen chloride) -> O=CCC(=O)OC(O)Cl + [H][H] (hydrogen): ΔH 62.2 kJ/mol
  broken: C-H in O=CCC(=O)OCO 412.4, Cl-H in Cl (hydrogen chloride) 431.1
  formed: C-Cl in O=CCC(=O)OC(O)Cl 345.9, H-H in [H][H] (hydrogen) 435.4

O=CCC(=O)OCc1ccccc1 + O (water) -> O=CO (formic acid) + CC(=O)OCc1ccccc1: ΔH -46.3 kJ/mol
  broken: C-C in O=CCC(=O)OCc1ccccc1 326.6, O-H in O (water) 496.4
  formed: C-O in O=CO (formic acid) 456.8, C-H in CC(=O)OCc1ccccc1 412.5